Computed bonds broken and formed (gas phase, 298.15 K, bond dissociation enthalpies in kcal/mol, ±0.6 kcal/mol)

CC(=O)c1cnc(S(C)(=O)=O)nc1 + C (methane) -> CC(C)=O (acetone) + CS(=O)(=O)c1ncccn1
Broken: C-C in CC(=O)c1cnc(S(C)(=O)=O)nc1 98.2, C-H in C (methane) 104.7
Formed: C-C in CC(C)=O (acetone) 84.2, C-H in CS(=O)(=O)c1ncccn1 115.0
ΔH = 202.9 - 199.2 = 3.7 kcal/mol